# Isomers, calculated (gas phase, 298.15 K)

## C13H12FN3O4S (±0.04 eV)

{"isomer": "COC(=O)c1cc(Cc2cc(F)cc(S(C)(=O)=O)n2)cnn1", "relative_enthalpy_ev": 0.000}
{"isomer": "C#C[C@@](F)(CO)c1cc(OC)c2c(S(N)(=O)=O)nncc2c1", "relative_enthalpy_ev": 2.189}

## C7H6F3NOS (±0.01 eV)

{"isomer": "FC(F)(F)OC/N=C/c1cccs1", "relative_enthalpy_ev": 0.000}
{"isomer": "FC(F)(F)OC/N=C\\c1cccs1", "relative_enthalpy_ev": 0.242}

## C6H12N2 (±0.008 eV)

{"isomer": "C=C[C@@H]1N[C@H]1N(C)C", "relative_enthalpy_ev": 0.000}
{"isomer": "C=C[C@@H]1N[C@@H]1N(C)C", "relative_enthalpy_ev": 0.005}

## C5H7NS (±0.007 eV)

{"isomer": "N#CC/C=C/CS", "relative_enthalpy_ev": 0.000}
{"isomer": "N#CC/C=C\\CS", "relative_enthalpy_ev": 0.092}